Computed conformers (isolated molecules, atoms numbered as in the SMILES, hydrogens last, ±0.004 eV)

COC(=O)[C@@H]1[C@H](OCCCN)[C@]1(C(C)=O)C(F)(F)F

conformer: shape | relative energy (eV)
- 1: C1-O2-C3-O4 3°; O2-C3-C5-C6 141°; C5-C6-O7-C8 93°; C6-O7-C8-C9 -176°; O7-C8-C9-C10 178° | 0.000
- 2: C1-O2-C3-O4 -1°; O2-C3-C5-C6 -60°; C5-C6-O7-C8 -160°; C6-O7-C8-C9 180°; O7-C8-C9-C10 -178° | 0.007
- 3: C1-O2-C3-O4 -4°; O2-C3-C5-C6 -40°; C5-C6-O7-C8 97°; C6-O7-C8-C9 -172°; O7-C8-C9-C10 -58°; hydrogen bond N11-H···O7 2.24 Å | 0.016
- 4: C1-O2-C3-O4 -3°; O2-C3-C5-C6 -39°; C5-C6-O7-C8 96°; C6-O7-C8-C9 -174°; O7-C8-C9-C10 -56° | 0.029
- 5: C1-O2-C3-O4 -2°; O2-C3-C5-C6 -54°; C5-C6-O7-C8 -161°; C6-O7-C8-C9 178°; O7-C8-C9-C10 180° | 0.039

COC(=O)[C@@H]1[C@@H]2[C@@H](Cl)CN[C@]2(F)[C@@H](C)N1C(N)=O

- 1: C1-O2-C3-O4 0°; O2-C3-C5-C6 -97°; C13-N15-C16-N17 -37°; N15-C16-N17-H32 -32° | 0.000
- 2: C1-O2-C3-O4 4°; O2-C3-C5-C6 -102°; C13-N15-C16-N17 8°; N15-C16-N17-H32 27°; hydrogen bond N10-H···O4 2.20 Å | 0.014
- 3: C1-O2-C3-O4 -2°; O2-C3-C5-C6 112°; C13-N15-C16-N17 4°; N15-C16-N17-H32 166° | 0.090
- 4: C1-O2-C3-O4 2°; O2-C3-C5-C6 -92°; C13-N15-C16-N17 31°; N15-C16-N17-H32 31° | 0.098
- 5: C1-O2-C3-O4 -9°; O2-C3-C5-C6 93°; C13-N15-C16-N17 6°; N15-C16-N17-H32 26° | 0.143

COC(=O)[C@@H]1[C@@H]2[C@H](Cl)CN[C@]2(F)[C@H](C)N1C(N)=O

- 1: C1-O2-C3-O4 -3°; O2-C3-C5-C6 -46°; C13-N15-C16-N17 170°; N15-C16-N17-H32 41°; hydrogen bond N17-H···O4 1.98 Å | 0.000
- 2: C1-O2-C3-O4 -4°; O2-C3-C5-C6 -48°; C13-N15-C16-N17 172°; N15-C16-N17-H32 41°; hydrogen bond N17-H···O4 2.00 Å | 0.028
- 3: C1-O2-C3-O4 6°; O2-C3-C5-C6 133°; C13-N15-C16-N17 168°; N15-C16-N17-H32 41° | 0.069

COC(=O)[C@@H]1[C@@H]2C[C@@H](OC)[C@@](F)([Si](C)(C)[C@H](SC)[N+](=O)[O-])C[C@@H]21

- 1: C1-O2-C3-O4 0°; O2-C3-C5-C6 -153°; C7-C8-O9-C10 -145°; C8-C11-Si13-C14 -75°; C11-Si13-C16-S17 179° | 0.000
- 2: C1-O2-C3-O4 0°; O2-C3-C5-C6 -153°; C7-C8-O9-C10 -74°; C8-C11-Si13-C14 49°; C11-Si13-C16-S17 45° | 0.018
- 3: C1-O2-C3-O4 4°; O2-C3-C5-C6 132°; C7-C8-O9-C10 -77°; C8-C11-Si13-C14 -57°; C11-Si13-C16-S17 -111° | 0.093
- 4: C1-O2-C3-O4 4°; O2-C3-C5-C6 133°; C7-C8-O9-C10 -75°; C8-C11-Si13-C14 -36°; C11-Si13-C16-S17 71° | 0.119
- 5: C1-O2-C3-O4 3°; O2-C3-C5-C6 133°; C7-C8-O9-C10 -74°; C8-C11-Si13-C14 -153°; C11-Si13-C16-S17 73° | 0.119

COC(=O)[C@@H]1[C@@H]2C[C@H](OC)[C@@](F)([Si](C)(C)[C@H](SC)[N+](=O)[O-])C[C@H]21

- 1: C1-O2-C3-O4 -1°; O2-C3-C5-C6 32°; C7-C8-O9-C10 -48°; C8-C11-Si13-C14 -70°; C11-Si13-C16-S17 177°; C5 on C6 equatorial; O9 on C8 equatorial; F12 on C11 axial; Si13 on C11 equatorial; C5 on C23 equatorial | 0.000
- 2: C1-O2-C3-O4 -1°; O2-C3-C5-C6 30°; C7-C8-O9-C10 -47°; C8-C11-Si13-C14 -64°; C11-Si13-C16-S17 -90°; C5 on C6 equatorial; O9 on C8 equatorial; F12 on C11 axial; Si13 on C11 equatorial; C5 on C23 equatorial | 0.103
- 3: C1-O2-C3-O4 0°; O2-C3-C5-C6 -145°; C7-C8-O9-C10 82°; C8-C11-Si13-C14 -173°; C11-Si13-C16-S17 -129° | 0.191
- 4: C1-O2-C3-O4 0°; O2-C3-C5-C6 -144°; C7-C8-O9-C10 133°; C8-C11-Si13-C14 55°; C11-Si13-C16-S17 178° | 0.218
- 5: C1-O2-C3-O4 0°; O2-C3-C5-C6 -143°; C7-C8-O9-C10 134°; C8-C11-Si13-C14 -164°; C11-Si13-C16-S17 79° | 0.226

COC(=O)[C@@H]1[C@@H]2CC[C@@H](N)N[C@H]2C[C@@](NO)(SC)[C@@H]1/C=N\O

- 1: C1-O2-C3-O4 6°; O2-C3-C5-C6 -155°; C8-C9-N10-H33 69°; C13-C14-N15-O16 -166°; C14-N15-O16-H40 -105°; C3 on C5 axial; C7 on C6 equatorial; N11 on C12 equatorial; N15 on C14 axial; S17 on C14 equatorial; C20 on C19 equatorial; C5 on C6 equatorial; N10 on C9 equatorial; C13 on C12 equatorial; hydrogen bond N15-H···O4 2.12 Å | 0.000
- 2: C1-O2-C3-O4 8°; O2-C3-C5-C6 177°; C8-C9-N10-H33 -173°; C13-C14-N15-O16 166°; C14-N15-O16-H40 -41°; C3 on C5 axial; C7 on C6 equatorial; N11 on C12 equatorial; N15 on C14 axial; S17 on C14 equatorial; C20 on C19 equatorial; C5 on C6 equatorial; N10 on C9 equatorial; C13 on C12 equatorial | 0.027
- 3: C1-O2-C3-O4 -2°; O2-C3-C5-C6 172°; C8-C9-N10-H33 -57°; C13-C14-N15-O16 167°; C14-N15-O16-H40 104°; C3 on C5 axial; C7 on C6 equatorial; N11 on C12 equatorial; N15 on C14 axial; S17 on C14 equatorial; C20 on C19 equatorial; C5 on C6 equatorial; N10 on C9 equatorial; C13 on C12 equatorial | 0.042
- 4: C1-O2-C3-O4 -6°; O2-C3-C5-C6 4°; C8-C9-N10-H33 -174°; C13-C14-N15-O16 171°; C14-N15-O16-H40 -46°; C3 on C5 axial; C7 on C6 equatorial; N11 on C12 equatorial; N15 on C14 axial; S17 on C14 equatorial; C20 on C19 equatorial; C5 on C6 equatorial; N10 on C9 equatorial; C13 on C12 equatorial | 0.160
- 5: C1-O2-C3-O4 -4°; O2-C3-C5-C6 -18°; C8-C9-N10-H33 65°; C13-C14-N15-O16 169°; C14-N15-O16-H40 104°; hydrogen bond O16-H···O4 1.91 Å | 0.250